# Torsional energies (calculated, gas phase, the rest relaxed at each angle, atoms numbered as in the SMILES, hydrogens last, from a machine-learned potential, ±0.1 kcal/mol)

## N#CC/C=C/Br

C2-C3-C4-C5 angle (degrees)  energy (kcal/mol)
0                            0.0
60                           2.8
120                          0.9
180                          2.8
240                          0.9
300                          2.8

## NCc1cccc2ccccc12

N1-C2-C3-C4 angle (degrees)  energy (kcal/mol)
0                            0.5
60                           2.4
120                          0.8
180                          7.8
240                          0.8
300                          2.4

## FCC1C=CCC=C1

F1-C2-C3-C4 angle (degrees)  energy (kcal/mol)
0                            5.7
60                           0.0
120                          3.3
180                          0.1
240                          3.3
300                          0.0

## Clc1ccc(-c2ccc([C@@H]3CO3)o2)cc1

C8-C9-C10-C11 angle (degrees)  energy (kcal/mol)
0                              1.0
60                             0.6
120                            2.4
180                            0.3
240                            1.6
300                            2.3

## [SiH3]C/C=C/Br

Si1-C2-C3-C4 angle (degrees)  energy (kcal/mol)
0                             1.4
60                            1.5
120                           0.1
180                           3.1
240                           0.1
300                           1.5